Calculated proton affinities of COc1ncc[nH]1 (isolated molecules, 298.15 K, ±0.4 kcal/mol)

ion formed: atom, proton affinity (kcal/mol)
COc1[nH]cc[nH+]1: N, 226.3
C[OH+]c1ncc[nH]1: O, 176.3